## Calculated reaction enthalpies from bond strengths (isolated molecules, 298.15 K, bond dissociation enthalpies in kcal/mol, ±0.6 kcal/mol)

COc1nccc(-c2ccccc2)n1 + hydrogen chloride, Cl → chloromethane, CCl + Oc1nccc(-c2ccccc2)n1; broken C-O in COc1nccc(-c2ccccc2)n1 80.2, Cl-H in hydrogen chloride, Cl 103.0; formed C-Cl in chloromethane, CCl 83.6, O-H in Oc1nccc(-c2ccccc2)n1 103.7; ΔH 183.2 - 187.3 = -4.1 kcal/mol